Calculated positions (Å), relaxed positions (Å), forces (kcal/mol/Å, ±0.2) and work on the way back, half of force times distance (kcal/mol), a distorted molecule. Atoms in the order of the SMILES, hydrogens last

CC(C)CC[C@H](Br)c1ccc(F)cc1:

atom  x (Å)   y (Å)   z (Å)   x0 (Å)  y0 (Å)  z0 (Å)  Fx (kcal/mol/Å)  Fy (kcal/mol/Å)  Fz (kcal/mol/Å)  work (kcal/mol)
C1    2.650   -2.235  0.883   2.592   -2.209  0.895   -14.4            5.3              -23.2            0.3
C2    1.619   -1.424  1.548   1.533   -1.385  1.616   -64.4            53.8             67.6             6.1
C3    0.392   -2.270  2.022   0.379   -2.278  2.056   55.7             50.2             118.2            1.4
C4    1.043   -0.269  0.684   1.060   -0.244  0.715   66.4             26.7             -2.5             0.9
C5    0.139   0.711   1.384   0.097   0.720   1.400   -61.1            5.5              46.0             1.7
C6    -0.295  1.897   0.435   -0.233  1.906   0.510   30.5             -6.2             100.0            4.7
Br7   -1.458  3.245   1.574   -1.364  3.164   1.526   15.5             -24.6            -19.7            2.2
C8    -0.895  1.535   -0.797  -0.909  1.554   -0.779  -15.9            10.0             3.1              0.2
C9    -0.305  2.038   -1.907  -0.379  2.008   -1.983  -123.3           -69.0            -90.3            9.0
C10   -1.050  1.686   -3.202  -0.964  1.670   -3.200  145.7            67.4             11.7             5.7
C11   -2.029  0.856   -3.204  -2.090  0.870   -3.185  -131.8           -61.5            16.5             3.7
F12   -2.724  0.529   -4.389  -2.665  0.534   -4.350  30.6             7.5              37.8             1.7
C13   -2.680  0.415   -1.969  -2.649  0.403   -2.006  69.2             31.7             -15.2            1.2
C14   -2.083  0.759   -0.767  -2.052  0.752   -0.804  11.2             1.1              -74.6            1.5
H15   3.457   -1.552  0.630   3.439   -1.591  0.596   7.4              -11.6            -7.2             0.3
H16   2.153   -2.674  -0.007  2.172   -2.663  -0.004  17.6             2.5              4.0              0.2
H17   2.942   -3.020  1.544   2.967   -3.011  1.531   13.4             -12.7            5.5              0.1
H18   1.984   -0.924  2.513   1.988   -0.943  2.508   1.0              -14.8            -29.5            0.2
H19   -0.409  -1.737  2.637   -0.365  -1.733  2.636   29.4             -7.6             -22.1            0.6
H20   0.773   -3.061  2.691   0.742   -3.099  2.675   -5.5             2.8              -7.7             0.1
H21   -0.020  -2.672  1.239   -0.119  -2.709  1.185   -58.3            -56.2            -100.5           6.6
H22   1.936   0.395   0.327   1.934   0.315   0.367   -27.9            -30.1            3.2              1.3
H23   0.561   -0.707  -0.175  0.587   -0.667  -0.175  -4.5             0.5              -11.8            0.0
H24   0.557   1.106   2.422   0.540   1.093   2.325   -15.2            -15.3            -53.4            2.8
H25   -0.846  0.177   1.647   -0.829  0.214   1.676   31.7             15.8             -2.0             0.5
H26   0.596   2.460   0.342   0.665   2.486   0.305   14.6             21.8             -11.5            1.0
H27   0.442   2.712   -1.988  0.503   2.635   -1.976  55.6             41.2             4.9              0.1
H28   -0.558  1.952   -4.164  -0.562  2.015   -4.140  -14.7            2.8              18.4             0.3
H29   -3.470  -0.236  -2.049  -3.533  -0.216  -2.042  -42.4            -27.5            -0.7             1.1
H30   -2.447  0.397   0.133   -2.488  0.408   0.123   -16.1            -9.5             35.0             0.1

Sum of the work: 55.8 kcal/mol. Energy above the relaxed shape: 56.4 kcal/mol